# Calculated reaction thermochemistry (isolated molecules, 298.15 K, from a machine-learned potential, ±3 kJ/mol)

{"reaction": "CSCC=NCC(N)=O + methane (C) ⇌ CC=NCC(N)=O + dimethyl sulfide (CSC)", "type": "exchange of groups with methane", "delta_h_kj_per_mol": 15, "delta_g_kj_per_mol": 5}
{"reaction": "CSCC=NCC(N)=O + water (O) ⇌ CSCC=NCC(=O)O + ammonia (N)", "type": "hydrolysis of the C(=O)-N bond", "delta_h_kj_per_mol": 15, "delta_g_kj_per_mol": 16}
{"reaction": "CSCC=NCC(N)=O + chlorine (ClCl) ⇌ CSCC=NC(Cl)C(N)=O + hydrogen chloride (Cl)", "type": "chlorination of a saturated carbon", "delta_h_kj_per_mol": -113, "delta_g_kj_per_mol": -109}
{"reaction": "CSCC=NCC(N)=O + chlorine (ClCl) ⇌ NC(=O)CN=CCSCCl + hydrogen chloride (Cl)", "type": "chlorination of a saturated carbon", "delta_h_kj_per_mol": -118, "delta_g_kj_per_mol": -112}
{"reaction": "CSCC=NCC(N)=O + hydrogen ([H][H]) ⇌ CSCCNCC(N)=O", "type": "hydrogenation of the C=N bond", "delta_h_kj_per_mol": -86, "delta_g_kj_per_mol": -49}
{"reaction": "CSCC=NCC(N)=O + hydrogen peroxide (OO) ⇌ CS(=O)CC=NCC(N)=O + water (O)", "type": "oxidation of the sulfur atom with hydrogen peroxide", "delta_h_kj_per_mol": -216, "delta_g_kj_per_mol": -207}
{"reaction": "CSCC=NCC(N)=O + methane (C) ⇌ C=NCC(N)=O + CCSC", "type": "exchange of groups with methane", "delta_h_kj_per_mol": 39, "delta_g_kj_per_mol": 29}